# Heats of reaction, calculated (gas phase, 298.15 K, from a machine-learned potential, ±4 kJ/mol)

reaction: reaction enthalpy (kJ/mol)
C#Cc1cccc(C(=O)O)c1N + O[N+](=O)[O-] (nitric acid) ⇌ C#Cc1ccc([N+](=O)[O-])c(C(=O)O)c1N + O (water): -90.2
C#Cc1cccc(C(=O)O)c1N + ClCl (chlorine) ⇌ C#Cc1ccc(Cl)c(C(=O)O)c1N + Cl (hydrogen chloride): -92.5
C#Cc1cccc(C(=O)Oc2nncnc2C=C)c1 + ClCl (chlorine) ⇌ C#Cc1cc(C(=O)Oc2nncnc2C=C)ccc1Cl + Cl (hydrogen chloride): -117.1
C#Cc1cccc(C(=O)Oc2nncnc2C=C)c1 + Cl (hydrogen chloride) ⇌ C#Cc1cccc(C(=O)Oc2nncnc2CCCl)c1: -55.6
C#Cc1cccc(C(C)(C)C)c1C(C)C + C (methane) ⇌ C#C (acetylene) + Cc1cccc(C(C)(C)C)c1C(C)C: 50.6
C#Cc1cccc(C(C)(C)C)c1C(C)C + [H][H] (hydrogen) ⇌ C=Cc1cccc(C(C)(C)C)c1C(C)C: -154.2
C#Cc1cccc(C(O)CCO)c1C#C + C (methane) ⇌ C#Cc1cccc(C(C)O)c1C#C + CCO (ethanol): 18.2
C#Cc1cccc(C(O)CCO)c1C#C ⇌ C#Cc1cccc(C=CCO)c1C#C + O (water): 42.6